Dissociation curves (calculated, gas phase, molecules kept rigid in the shapes that they have in contact, zero with the same shapes far apart, ±0.004 eV)

CSCCCF and hydrogen chloride, Cl, S···H:

distance (Å): interaction energy (eV)
1.84: -0.105
2.04: -0.240
2.24: -0.270
2.44: -0.254
2.64: -0.220
2.94: -0.165
3.24: -0.119
3.74: -0.068
4.24: -0.040
5.24: -0.015
6.24: -0.006
8.24: -0.002

C=C[C@@H](O)CO and hydrogen sulfide, S, H···S:

2.09: -0.088
2.29: -0.171
2.49: -0.190
2.69: -0.180
2.89: -0.157
3.19: -0.120
3.49: -0.089
3.99: -0.053
4.49: -0.032
5.49: -0.013
6.49: -0.005
8.49: -0.002

hydrogen sulfide, S and neopentane, CC(C)(C)C, S···H:

2.61: -0.027
2.81: -0.049
3.01: -0.054
3.21: -0.051
3.41: -0.045
3.71: -0.034
4.01: -0.025
4.51: -0.014
5.01: -0.008
6.01: -0.004
7.01: -0.002
9.01: -0.001